Computed conformers (isolated molecules, atoms numbered as in the SMILES, hydrogens last, ±0.004 eV)

**C1C[C@@H]2CCOC[C@H]2[C@@H](CC[C@H]2NCCO2)C1**

conformer: shape, relative energy (eV)
1: C8-C9-C10-C11 -97°; C9-C10-C11-C12 177°; C10-C11-C12-N13 68°; C4 on C3 equatorial; C7 on C8 equatorial; C10 on C9 axial; C2 on C3 equatorial; C9 on C8 equatorial, 0.000
2: C8-C9-C10-C11 -102°; C9-C10-C11-C12 -69°; C10-C11-C12-N13 -174°; C4 on C3 equatorial; C7 on C8 equatorial; C10 on C9 axial; C2 on C3 equatorial; C9 on C8 equatorial, 0.024
3: C8-C9-C10-C11 -89°; C9-C10-C11-C12 -67°; C10-C11-C12-N13 82°; C4 on C3 equatorial; C7 on C8 equatorial; C10 on C9 axial; C2 on C3 equatorial; C9 on C8 equatorial, 0.055
4: C8-C9-C10-C11 -99°; C9-C10-C11-C12 -73°; C10-C11-C12-N13 -178°; C4 on C3 equatorial; C7 on C8 equatorial; C10 on C9 axial; C2 on C3 equatorial; C9 on C8 equatorial, 0.096
5: C8-C9-C10-C11 180°; C9-C10-C11-C12 174°; C10-C11-C12-N13 64°, 0.164

**C1C[C@@H]2CCOC[C@@H]2CN1**

1: C4 on C3 equatorial; C7 on C8 axial; C2 on C3 axial; C9 on C8 equatorial, 0.000
2: C4 on C3 axial; C7 on C8 equatorial; C2 on C3 equatorial; C9 on C8 axial, 0.022
3: differs in other angles, 0.266
4: differs in other angles, 0.273

**C1C[C@@H]2CCOC[C@H]2CN1**

1: C4 on C3 equatorial; C7 on C8 equatorial; C2 on C3 equatorial; C9 on C8 equatorial, 0.000
2: differs in other angles, 0.234

**C1C[C@@H]2CCOC[C@@H]2N1**

1: C2 on C3 equatorial; N9 on C8 axial, 0.000
2: C2 on C3 axial; N9 on C8 equatorial, 0.060
3: differs in other angles, 0.164
4: differs in other angles, 0.166
5: differs in other angles, 0.211

**C1C[C@@H]2CCOC[C@H]2N1**

1: C2 on C3 equatorial; N9 on C8 equatorial, 0.000
2: differs in other angles, 0.240

**C1C[C@@H]2CCOCC[C@@H]2C1**

1: differs in other angles, 0.000
2: differs in other angles, 0.057
3: differs in other angles, 0.082